Vibrations (calculated, gas phase, harmonic)

**C[C@@H](CF)[C@@H]1C[C@@H](C(C)(C)C)OO1, C10H19FO2**

Frequencies (harmonic, cm-1): 27, 44, 83, 116, 139, 182, 200, 208, 225, 250, 252, 268, 288, 302, 340, 371, 378, 390, 453, 471, 524, 531, 630, 684, 776, 865, 885, 898, 923, 953, 955, 960, 965, 974, 1001, 1026, 1033, 1062, 1069, 1077, 1108, 1133, 1174, 1185, 1220, 1251, 1265, 1275, 1297, 1308, 1328, 1339, 1344, 1367, 1391, 1403, 1405, 1415, 1423, 1432, 1432, 1484, 1493, 1495, 1500, 1504, 1512, 1513, 1516, 1519, 1528, 2994, 3014, 3028, 3031, 3038, 3038, 3044, 3055, 3090, 3102, 3104, 3105, 3106, 3110, 3112, 3122, 3127, 3144, 3145
Zero-point energy: 7.678 eV
Entropy at 298.15 K (vibrations below 60 cm^-1 counted as 60): 496.3 J/(mol K)
Rotational constants (GHz): 1.413, 0.449, 0.378

**NS(=O)(=O)[C@@H]1CCN[C@@H]1NCc1ccsc1, C9H15N3O2S2**

Frequencies (harmonic, cm-1): 21, 35, 44, 64, 99, 116, 162, 195, 220, 260, 281, 307, 337, 352, 407, 436, 460, 473, 483, 504, 559, 570, 593, 641, 655, 691, 707, 738, 777, 799, 828, 846, 853, 869, 887, 898, 908, 930, 951, 958, 992, 1006, 1041, 1099, 1101, 1107, 1134, 1139, 1166, 1183, 1183, 1200, 1230, 1248, 1276, 1291, 1299, 1315, 1354, 1371, 1381, 1404, 1416, 1429, 1449, 1451, 1470, 1496, 1504, 1536, 1579, 1594, 3001, 3041, 3055, 3058, 3064, 3097, 3122, 3144, 3202, 3239, 3252, 3398, 3527, 3574, 3608
Zero-point energy: 6.865 eV
Entropy at 298.15 K (vibrations below 60 cm^-1 counted as 60): 521.2 J/(mol K)
Rotational constants (GHz): 0.837, 0.244, 0.217

**C[Si](C)(C)C[C@@H](CC=O)Oc1ccccc1, C13H20O2Si**

Frequencies (harmonic, cm-1): 27, 37, 43, 50, 60, 108, 133, 142, 148, 157, 173, 185, 197, 199, 219, 227, 230, 249, 308, 398, 406, 421, 472, 520, 595, 613, 621, 677, 683, 686, 702, 704, 706, 713, 743, 765, 778, 795, 836, 848, 865, 882, 886, 902, 920, 964, 980, 997, 1010, 1023, 1050, 1086, 1103, 1139, 1170, 1183, 1196, 1239, 1265, 1273, 1285, 1287, 1294, 1319, 1330, 1358, 1396, 1408, 1422, 1448, 1457, 1458, 1462, 1463, 1470, 1473, 1479, 1490, 1531, 1635, 1651, 1774, 2931, 3021, 3023, 3024, 3024, 3027, 3060, 3072, 3084, 3104, 3105, 3107, 3108, 3109, 3123, 3183, 3190, 3202, 3210, 3215
Zero-point energy: 8.153 eV
Entropy at 298.15 K (vibrations below 60 cm^-1 counted as 60): 589.4 J/(mol K)
Rotational constants (GHz): 0.587, 0.325, 0.243

**CC(=O)O/C(C)=C\c1ccc(C#N)cc1, C12H11NO2**

Frequencies (harmonic, cm-1): 20, 40, 56, 65, 91, 114, 151, 174, 191, 198, 268, 292, 331, 394, 408, 450, 466, 525, 545, 557, 568, 608, 648, 678, 730, 758, 816, 853, 859, 864, 890, 956, 980, 994, 1025, 1040, 1048, 1070, 1073, 1132, 1186, 1200, 1225, 1240, 1255, 1312, 1340, 1365, 1410, 1418, 1441, 1480, 1481, 1487, 1500, 1547, 1601, 1658, 1735, 1820, 2278, 3045, 3064, 3116, 3140, 3148, 3178, 3184, 3186, 3203, 3211, 3230
Zero-point energy: 5.493 eV
Entropy at 298.15 K (vibrations below 60 cm^-1 counted as 60): 509.6 J/(mol K)
Rotational constants (GHz): 1.234, 0.308, 0.268

**NC(=O)c1cnc(NC[C@@H]2CC[C@@H](C(F)F)[C@@H]2Br)[nH]1, C11H15BrF2N4O**

Frequencies (harmonic, cm-1): 18, 23, 30, 40, 70, 80, 102, 111, 144, 152, 165, 190, 222, 252, 282, 283, 289, 327, 370, 388, 413, 457, 495, 511, 527, 540, 570, 607, 626, 660, 682, 704, 711, 735, 757, 774, 853, 854, 870, 888, 950, 983, 1001, 1005, 1030, 1056, 1076, 1077, 1094, 1121, 1135, 1150, 1173, 1180, 1188, 1202, 1227, 1232, 1270, 1274, 1291, 1306, 1316, 1334, 1358, 1367, 1373, 1388, 1408, 1412, 1417, 1434, 1446, 1483, 1496, 1512, 1528, 1599, 1626, 1644, 1735, 3037, 3043, 3049, 3075, 3089, 3101, 3110, 3116, 3131, 3134, 3247, 3606, 3630, 3648, 3740
Zero-point energy: 7.342 eV
Entropy at 298.15 K (vibrations below 60 cm^-1 counted as 60): 595.3 J/(mol K)
Rotational constants (GHz): 0.452, 0.142, 0.123

**NC(=O)c1cnc(NC[C@@H]2CC[C@@H](C(F)F)[C@H]2Br)[nH]1, C11H15BrF2N4O**

Frequencies (harmonic, cm-1): 21, 25, 39, 46, 76, 83, 96, 111, 135, 138, 159, 215, 233, 248, 258, 282, 320, 331, 349, 362, 412, 467, 498, 501, 527, 543, 569, 625, 626, 672, 681, 707, 732, 733, 744, 774, 844, 854, 857, 897, 931, 962, 995, 1016, 1029, 1043, 1048, 1092, 1100, 1109, 1143, 1149, 1172, 1185, 1187, 1206, 1214, 1262, 1269, 1278, 1297, 1301, 1327, 1340, 1358, 1366, 1372, 1393, 1412, 1418, 1427, 1434, 1446, 1481, 1490, 1510, 1534, 1601, 1625, 1644, 1734, 3055, 3063, 3067, 3079, 3083, 3110, 3115, 3119, 3127, 3135, 3247, 3608, 3627, 3648, 3743
Zero-point energy: 7.347 eV
Entropy at 298.15 K (vibrations below 60 cm^-1 counted as 60): 595.6 J/(mol K)
Rotational constants (GHz): 0.631, 0.118, 0.108